Conformers, calculated (isolated molecules, atoms numbered as in the SMILES, hydrogens last, from a machine-learned potential, ±0.4 kJ/mol)

**CO[C@@H](CCC(N)=O)CC1CC1**

conformer: shape | energy above the lowest (kJ/mol)
1: C1-O2-C3-C4 158°; O2-C3-C4-C5 -60°; C3-C4-C5-C6 -68°; C4-C5-C6-N7 154°; C5-C6-N7-H21 5° | 0.0
2: C1-O2-C3-C4 127°; O2-C3-C4-C5 -59°; C3-C4-C5-C6 -67°; C4-C5-C6-N7 156°; C5-C6-N7-H21 170° | 0.3
3: C1-O2-C3-C4 68°; O2-C3-C4-C5 54°; C3-C4-C5-C6 84°; C4-C5-C6-N7 -144°; C5-C6-N7-H21 178° | 1.1
4: C1-O2-C3-C4 160°; O2-C3-C4-C5 -60°; C3-C4-C5-C6 -175°; C4-C5-C6-N7 -145°; C5-C6-N7-H21 8° | 3.2
5: C1-O2-C3-C4 171°; O2-C3-C4-C5 -60°; C3-C4-C5-C6 -173°; C4-C5-C6-N7 -146°; C5-C6-N7-H21 -180° | 3.3

**CO[C@@H](CN)CCF**

1: C1-O2-C3-C4 120°; O2-C3-C4-N5 -59°; C3-C4-N5-H15 -176°; O2-C3-C6-C7 59°; C3-C6-C7-F8 62° | 0.0
2: C1-O2-C3-C4 151°; O2-C3-C4-N5 -66°; C3-C4-N5-H15 64°; O2-C3-C6-C7 -62°; C3-C6-C7-F8 -77° | 2.9
3: C1-O2-C3-C4 154°; O2-C3-C4-N5 -64°; C3-C4-N5-H15 179°; O2-C3-C6-C7 164°; C3-C6-C7-F8 -66° | 3.5
4: C1-O2-C3-C4 120°; O2-C3-C4-N5 -58°; C3-C4-N5-H15 -175°; O2-C3-C6-C7 63°; C3-C6-C7-F8 -180° | 5.2
5: C1-O2-C3-C4 170°; O2-C3-C4-N5 59°; C3-C4-N5-H15 -179°; O2-C3-C6-C7 -53°; C3-C6-C7-F8 163° | 6.0

**CO[C@@H](CO)CCCN**

1: C1-O2-C3-C4 169°; O2-C3-C4-O5 -58°; C3-C4-O5-H16 48°; O2-C3-C6-C7 -56°; C3-C6-C7-C8 160°; hydrogen bond O5-H···O2 2.24 Å | 0.0
2: C1-O2-C3-C4 57°; O2-C3-C4-O5 56°; C3-C4-O5-H16 60°; O2-C3-C6-C7 -23°; C3-C6-C7-C8 -61°; hydrogen bond O5-H···N9 1.88 Å | 3.1
3: C1-O2-C3-C4 81°; O2-C3-C4-O5 53°; C3-C4-O5-H16 -41°; O2-C3-C6-C7 56°; C3-C6-C7-C8 63°; hydrogen bond O5-H···O2 2.24 Å | 3.4
4: C1-O2-C3-C4 166°; O2-C3-C4-O5 -60°; C3-C4-O5-H16 50°; O2-C3-C6-C7 -55°; C3-C6-C7-C8 170° | 4.0
5: C1-O2-C3-C4 83°; O2-C3-C4-O5 56°; C3-C4-O5-H16 -45°; O2-C3-C6-C7 65°; C3-C6-C7-C8 -180°; hydrogen bond O5-H···O2 2.29 Å | 4.5

**COC[C@@H](CCCc1ccccc1)C(=O)OC**

1: C1-O2-C3-C4 -180°; O2-C3-C4-C5 58°; C3-C4-C5-C6 60°; C4-C5-C6-C7 159°; C5-C6-C7-C8 -67° | 0.0
2: C1-O2-C3-C4 175°; O2-C3-C4-C5 179°; C3-C4-C5-C6 178°; C4-C5-C6-C7 -176°; C5-C6-C7-C8 62° | 2.4
3: C1-O2-C3-C4 174°; O2-C3-C4-C5 -179°; C3-C4-C5-C6 -165°; C4-C5-C6-C7 -68°; C5-C6-C7-C8 -177° | 3.3
4: C1-O2-C3-C4 -178°; O2-C3-C4-C5 70°; C3-C4-C5-C6 -176°; C4-C5-C6-C7 66°; C5-C6-C7-C8 63° | 4.3
5: C1-O2-C3-C4 74°; O2-C3-C4-C5 61°; C3-C4-C5-C6 -177°; C4-C5-C6-C7 74°; C5-C6-C7-C8 -68° | 5.5

**COC[C@@H](CCF)C(C)C**

1: C1-O2-C3-C4 -179°; O2-C3-C4-C5 -47°; C3-C4-C5-C6 -54°; C4-C5-C6-F7 -57°; C3-C4-C8-C9 69° | 0.0
2: C1-O2-C3-C4 180°; O2-C3-C4-C5 -47°; C3-C4-C5-C6 -53°; C4-C5-C6-F7 -57°; C3-C4-C8-C9 -65° | 0.6
3: C1-O2-C3-C4 -179°; O2-C3-C4-C5 76°; C3-C4-C5-C6 -63°; C4-C5-C6-F7 -171°; C3-C4-C8-C9 171° | 2.0
4: C1-O2-C3-C4 -179°; O2-C3-C4-C5 -177°; C3-C4-C5-C6 -61°; C4-C5-C6-F7 77°; C3-C4-C8-C9 -62° | 2.7
5: C1-O2-C3-C4 180°; O2-C3-C4-C5 -46°; C3-C4-C5-C6 -57°; C4-C5-C6-F7 -174°; C3-C4-C8-C9 68° | 4.6

**COC[C@@H](CCO)C(C)=O**

1: C1-O2-C3-C4 177°; O2-C3-C4-C5 -180°; C3-C4-C5-C6 -168°; C4-C5-C6-O7 -53°; C5-C6-O7-H21 -55° | 0.0
2: C1-O2-C3-C4 -178°; O2-C3-C4-C5 80°; C3-C4-C5-C6 -52°; C4-C5-C6-O7 -54°; C5-C6-O7-H21 78°; hydrogen bond O7-H···O2 2.00 Å | 2.1
3: C1-O2-C3-C4 -175°; O2-C3-C4-C5 -78°; C3-C4-C5-C6 62°; C4-C5-C6-O7 -73°; C5-C6-O7-H21 73°; hydrogen bond O7-H···O2 1.90 Å | 5.2
4: C1-O2-C3-C4 180°; O2-C3-C4-C5 -67°; C3-C4-C5-C6 -148°; C4-C5-C6-O7 -52°; C5-C6-O7-H21 -33°; hydrogen bond O7-H···O10 2.02 Å | 5.9
5: C1-O2-C3-C4 -176°; O2-C3-C4-C5 57°; C3-C4-C5-C6 45°; C4-C5-C6-O7 50°; C5-C6-O7-H21 37°; hydrogen bond O7-H···O10 2.07 Å | 7.2